**Tautomeric equilibria, calculated (gas phase, 298.15 K, ±0.4 kcal/mol)**

tautomer A: tautomer B; ΔH (A to B) (kcal/mol); ΔG (A to B) (kcal/mol)
CC(O)=NCC=CC(O)=CCN: CC(=O)NCC=CC(=O)CCN; -19.1; -19.5
CC(O)=NCC=CC(=O)CCN: CC(=O)NCC=CC(=O)CCN; -12.2; -12.2
C=C(O)NCC=CC(O)=CCN: CC(=O)NCC=CC(=O)CCN; -34.1; -34.8
C=C(O)NCC=CC(=O)CCN: CC(=O)NCC=CC(=O)CCN; -26.5; -26.4
CN(C)c1cc(O)[nH]n1: CN(C)c1cc(O)n[nH]1; -1.7; -1.5
CN(C)c1cc(=O)[nH][nH]1: CN(C)c1cc(O)n[nH]1; -1.2; -1.6
CN(C)C1=NNC(=O)C1: CN(C)c1cc(O)n[nH]1; 5.4; 5.5
CN(C)C1=NN=C(O)C1: CN(C)c1cc(O)n[nH]1; -7.9; -8.1
C#Cc1cnc[nH]1: C#Cc1c[nH]cn1; 0.8; 0.8